Calculated positions (Å), a relaxed molecule. Atoms in the order of the SMILES, hydrogens last

| atom | x (Å) | y (Å) | z (Å) |
| --- | --- | --- | --- |
| O1 | -2.348 | -1.723 | -0.119 |
| N2 | -2.649 | -1.407 | -1.257 |
| O3 | -3.117 | -2.147 | -2.104 |
| C4 | -2.475 | 0.033 | -1.649 |
| C5 | -1.393 | 0.681 | -0.865 |
| N6 | -1.719 | 1.664 | -0.120 |
| O7 | -0.615 | 2.281 | 0.455 |
| O8 | -0.162 | 0.214 | -1.160 |
| C9 | 0.783 | 0.011 | -0.155 |
| C10 | 0.425 | -0.447 | 1.102 |
| C11 | 1.431 | -0.693 | 2.030 |
| C12 | 2.766 | -0.493 | 1.696 |
| C13 | 3.101 | -0.045 | 0.424 |
| C14 | 2.106 | 0.212 | -0.512 |
| H15 | -2.256 | 0.025 | -2.712 |
| H16 | -3.427 | 0.518 | -1.459 |
| H17 | -1.017 | 2.981 | 0.974 |
| H18 | -0.615 | -0.610 | 1.345 |
| H19 | 1.165 | -1.048 | 3.014 |
| H20 | 3.541 | -0.691 | 2.423 |
| H21 | 4.136 | 0.112 | 0.156 |
| H22 | 2.340 | 0.567 | -1.506 |

Bonds of each atom but hydrogen, with their lengths:
O1: N2 1.219
N2: O1 1.219, O3 1.218, C4 1.503
O3: N2 1.218
C4: N2 1.503, C5 1.485, H15 1.085, H16 1.085
C5: C4 1.485, N6 1.276, O8 1.349
N6: C5 1.276, O7 1.389
O7: N6 1.389, H17 0.960
O8: C5 1.349, C9 1.394
C9: O8 1.394, C10 1.385, C14 1.385
C10: C9 1.385, C11 1.391, H18 1.080
C11: C10 1.391, C12 1.391, H19 1.079
C12: C11 1.391, C13 1.390, H20 1.081
C13: C12 1.390, C14 1.390, H21 1.081
C14: C9 1.385, C13 1.390, H22 1.081

Double bonds: O1=N2, C5=N6
Aromatic bonds: C9:C10, C9:C14, C10:C11, C11:C12, C12:C13, C13:C14

SMILES: O=[N+]([O-])C/C(=N/O)Oc1ccccc1